Enthalpies of isomers of C6H10N2OS (calculated, isolated molecules, 298.15 K, machine-learned potential, ±0.5 kcal/mol)

isomer,enthalpy above the lowest of these (kcal/mol)
C=C[C@H](N)S/C=C/C(N)=O,0.0
COc1nc(N(C)C)cs1,3.4
Cc1cc(S[C@H](C)N)on1,15.0
CC#CNC(=S)NCCO,25.1